Calculated reaction energies (gas phase, 298.15 K, ±4 kJ/mol):

reaction: type, reaction enthalpy (kJ/mol), ΔG (kJ/mol), log10 K
C#Cc1cccc(OCS)c1 + ClCl (chlorine) = C#Cc1ccc(Cl)c(OCS)c1 + Cl (hydrogen chloride): chlorination of the aromatic ring, -110, -109, 19.0
C#Cc1cccc(OCS)c1 + [H][H] (hydrogen) = C=Cc1cccc(OCS)c1: hydrogenation of the C#C bond to C=C, -172, -135, 23.7
Cc1cn(C(=O)OC2CCC3CCNCNC3(NN)C2)cn1 + O[N+](=O)[O-] (nitric acid) = Cc1cn(C(=O)OC2CCC3CCNCNC3(NN)C2)c([N+](=O)[O-])n1 + O (water): nitration of the aromatic ring with nitric acid, -59, -52, 9.2
Cc1cn(C(=O)OC2CCC3CCNCNC3(NN)C2)cn1 + ClCl (chlorine) = Cc1ncn(C(=O)OC2CCC3CCNCNC3(NN)C2)c1Cl + Cl (hydrogen chloride): chlorination of the aromatic ring, -86, -85, 14.9